## Computed reaction thermochemistry (isolated molecules, 298.15 K, ±3 kJ/mol)

reaction: ΔH (kJ/mol) | ΔG (kJ/mol) | log10 K
c1cc2ccsc2cn1 + O[N+](=O)[O-] → O=[N+]([O-])c1cc2ccsc2cn1 + O: -121 | -116 | 20.3
c1cc2ccsc2nn1 + ClCl → Clc1cnnc2sccc12 + Cl: -121 | -119 | 20.8
c1cc2cnncc2o1 + ClCl → Clc1coc2cnncc12 + Cl: -104 | -102 | 17.9
c1cc2cnoc2cn1 + ClCl → Clc1noc2cnccc12 + Cl: -109 | -107 | 18.7
c1cc2cnsc2cn1 + O[N+](=O)[O-] → O=[N+]([O-])c1cc2cnsc2cn1 + O: -116 | -111 | 19.4
c1cc2conc2cn1 + O[N+](=O)[O-] → O=[N+]([O-])c1nccc2conc12 + O: -96 | -91 | 16.0